Computed positions (Å), displacements from the relaxed shape (Å), forces (kcal/mol/Å, ±0.2) and work on the way back, half of force times distance (kcal/mol), distorted molecules. Atoms in the order of the SMILES, hydrogens last

O=[N+]([O-])Oc1ccc(Cc2ccccc2)o1

atom x y z dx dy dz Fx Fy Fz work
O1 3.818 -1.981 1.769 0.000 0.000 0.000 -0.2 0.1 0.1 0.0
N2 4.569 -2.065 0.849 0.000 0.000 0.000 0.5 -0.5 0.8 0.0
O3 5.588 -2.650 0.687 0.000 0.000 0.000 -0.4 0.3 -0.2 0.0
O4 4.182 -1.278 -0.398 0.000 0.000 0.000 -1.0 2.0 -0.4 0.0
C5 3.008 -0.657 -0.244 0.000 0.000 0.000 -7.6 11.5 3.0 0.0
C6 2.692 0.616 0.099 0.000 0.000 0.000 -39.4 25.2 4.9 0.0
C7 1.189 0.784 0.066 -0.076 0.103 0.024 155.4 -233.2 -55.5 18.6
C8 0.834 -0.557 -0.317 0.000 0.000 0.000 -7.7 60.8 16.1 0.0
C9 -0.516 -1.144 -0.545 0.000 0.000 0.000 0.5 -3.0 -0.8 0.0
C10 -1.602 -0.128 -0.314 0.000 0.000 0.000 0.6 -0.4 0.5 0.0
C11 -1.992 0.732 -1.339 0.000 0.000 0.000 -0.1 0.0 -0.5 0.0
C12 -2.967 1.699 -1.119 0.000 0.000 0.000 0.2 0.0 -0.4 0.0
C13 -3.560 1.817 0.133 0.000 0.000 0.000 0.0 0.0 0.8 0.0
C14 -3.175 0.965 1.162 0.000 0.000 0.000 -0.2 -0.1 -0.2 0.0
C15 -2.200 -0.002 0.938 0.000 0.000 0.000 0.1 0.2 -0.8 0.0
O16 1.894 -1.394 -0.499 0.000 0.000 0.000 -10.9 14.6 3.5 0.0
H17 3.390 1.391 0.355 0.000 0.000 0.000 3.8 -1.4 -0.3 0.0
H18 0.636 1.531 0.241 0.000 0.000 0.000 -92.4 125.0 29.3 0.0
H19 -0.569 -1.529 -1.565 0.000 0.000 0.000 -0.4 -0.5 -0.4 0.0
H20 -0.648 -1.998 0.122 0.000 0.000 0.000 -0.6 -0.5 0.0 0.0
H21 -1.530 0.642 -2.314 0.000 0.000 0.000 0.0 0.0 0.2 0.0
H22 -3.263 2.357 -1.924 0.000 0.000 0.000 0.0 0.0 0.0 0.0
H23 -4.318 2.568 0.305 0.000 0.000 0.000 -0.1 0.0 0.0 0.0
H24 -3.634 1.048 2.137 0.000 0.000 0.000 -0.1 0.2 0.1 0.0
H25 -1.901 -0.664 1.739 0.000 0.000 0.000 0.1 -0.2 0.3 0.0

Sum of the work: 18.6 kcal/mol. Energy above the relaxed shape: 17.5 kcal/mol

NC[C@@H](O)[C@@H](O)CCCl

atom x y z dx dy dz Fx Fy Fz work
N1 -0.685 -1.889 0.982 0.025 0.048 -0.043 -147.8 196.6 -44.8 -3.8
C2 -0.667 -1.637 -0.485 -0.051 0.096 -0.058 93.0 -0.3 44.9 3.7
C3 -1.126 -0.235 -0.752 -0.063 0.089 0.035 27.5 -47.4 -115.2 5.0
O4 -2.457 -0.132 -0.434 -0.026 0.031 0.011 -31.5 -49.9 -142.9 1.1
C5 -0.322 0.861 -0.129 -0.073 0.077 -0.012 43.4 -128.7 119.4 7.3
O6 -0.551 0.850 1.374 0.015 -0.006 0.105 -78.6 260.4 -94.4 6.3
C7 1.125 0.703 -0.191 -0.126 0.061 0.137 113.5 -86.8 -121.9 18.1
C8 2.084 1.880 -0.002 0.066 0.025 -0.154 -44.4 -100.1 185.0 17.0
Cl9 1.617 3.172 -0.801 -0.084 -0.106 0.087 -14.6 105.9 -79.3 8.4
H10 -0.386 -2.686 1.132 -0.099 0.132 -0.152 102.4 -223.1 43.2 23.1
H11 -1.715 -2.068 1.173 -0.026 -0.064 -0.104 32.0 19.2 2.2 1.1
H12 0.430 -1.776 -0.763 0.010 0.103 -0.031 -25.1 15.5 3.5 -0.6
H13 -1.073 -2.437 -1.022 0.158 0.000 -0.028 -38.2 -14.9 -24.1 2.7
H14 -0.984 -0.244 -1.950 -0.006 -0.039 -0.081 -10.7 20.3 54.4 2.6
H15 -2.344 0.197 0.349 0.095 -0.135 -0.033 -10.6 73.0 174.9 8.3
H16 -0.487 1.693 -0.561 0.092 -0.041 -0.022 -50.7 143.0 -51.2 4.7
H17 -0.355 0.057 1.511 0.079 0.104 -0.094 58.9 -249.8 59.3 13.5
H18 1.451 0.414 -1.359 -0.019 -0.049 0.024 -30.3 13.8 46.9 -0.5
H19 1.605 -0.277 0.209 -0.002 -0.055 -0.030 -28.3 41.5 7.6 1.2
H20 1.770 2.089 1.153 0.051 -0.041 -0.005 30.0 -1.1 -47.2 -0.9
H21 3.087 1.491 0.091 -0.003 -0.198 -0.026 9.9 12.9 -20.4 1.0

Sum of the work: 119.3 kcal/mol. Energy above the relaxed shape: 117.7 kcal/mol

C#CC/C=C\C(C)C

atom x y z dx dy dz Fx Fy Fz work
C1 -0.030 -1.024 -3.842 -0.056 -0.021 0.015 120.9 -7.6 -253.2 5.2
C2 -0.455 -0.918 -2.807 0.036 0.121 -0.039 -120.3 -20.3 254.9 8.4
C3 -1.138 -1.102 -1.463 -0.025 -0.049 -0.022 72.1 97.2 -7.4 3.2
C4 -1.181 0.395 -0.879 0.060 0.061 -0.011 -73.6 -39.6 -42.0 3.2
C5 -0.672 0.854 0.235 -0.085 0.040 0.044 89.8 -132.1 -17.7 6.8
C6 0.488 0.142 1.028 0.058 0.024 -0.017 -145.6 -12.4 24.5 4.6
C7 1.675 0.886 0.991 -0.067 -0.017 -0.031 93.6 71.1 57.5 4.6
C8 -0.176 0.049 2.529 -0.092 0.068 0.052 111.8 -58.5 -44.0 8.3
H9 0.520 -1.001 -4.793 0.037 -0.027 0.020 -19.5 -2.2 25.0 0.1
H10 -0.574 -1.704 -0.773 -0.040 -0.006 0.010 9.9 -8.3 -2.3 0.2
H11 -2.091 -1.494 -1.539 0.013 0.007 -0.010 -44.8 -13.3 -9.7 0.3
H12 -1.977 1.011 -1.390 -0.051 0.024 0.004 23.8 -13.7 9.6 0.8
H13 -0.834 1.768 0.507 -0.038 -0.072 0.025 -24.6 123.3 38.5 3.5
H14 0.686 -0.845 0.632 0.062 0.034 -0.017 -7.8 -8.0 1.1 0.4
H15 1.607 1.954 1.439 0.021 0.045 0.023 -2.1 -37.3 -17.0 1.1
H16 2.476 0.380 1.594 -0.019 -0.035 -0.046 -14.3 9.5 -5.0 -0.1
H17 2.127 0.975 0.040 -0.002 -0.017 0.031 3.2 4.6 -29.4 0.5
H18 -0.319 1.015 2.883 -0.021 0.051 -0.016 -8.4 35.8 18.1 -0.9
H19 -1.026 -0.570 2.516 -0.025 0.037 0.003 -25.1 -11.5 1.2 -0.1
H20 0.690 -0.498 3.074 0.030 0.004 -0.037 -38.8 23.4 -2.7 0.5

Sum of the work: 50.5 kcal/mol. Energy above the relaxed shape: 49.8 kcal/mol

FC[C@@H]1CCC=C[C@H]1S

atom x y z dx dy dz Fx Fy Fz work
F1 1.647 -1.988 1.201 0.005 -0.028 -0.018 -6.8 3.3 7.0 0.1
C2 0.277 -1.744 1.395 0.005 0.007 0.024 -0.6 -39.3 -24.9 0.4
C3 -0.165 -0.675 0.474 0.010 -0.058 -0.005 2.1 55.0 3.6 1.6
C4 0.098 -0.942 -0.990 0.008 -0.020 0.004 -26.1 -17.1 -19.4 0.0
C5 -0.544 0.146 -1.880 -0.018 0.000 0.006 31.5 -3.1 -0.6 0.3
C6 -0.184 1.523 -1.381 -0.012 0.002 0.020 -6.9 -12.6 -5.4 0.0
C7 0.281 1.736 -0.150 -0.031 -0.029 0.032 20.7 55.9 -19.0 1.4
C8 0.506 0.706 0.835 0.020 -0.001 -0.035 -22.5 -37.6 41.7 0.9
S9 -0.112 1.343 2.492 -0.013 0.019 0.006 -4.1 -5.0 -13.0 0.1
H10 0.093 -1.500 2.426 0.003 0.028 0.005 1.7 0.2 9.7 0.0
H11 -0.248 -2.688 1.088 -0.020 -0.009 -0.009 9.8 15.1 13.6 0.2
H12 -1.233 -0.494 0.648 0.023 0.017 0.026 -0.6 -7.5 -3.5 0.1
H13 1.160 -0.977 -1.190 -0.008 -0.013 -0.030 6.3 -2.8 1.3 0.0
H14 -0.353 -1.935 -1.261 -0.041 -0.029 -0.019 12.4 16.3 3.5 0.5
H15 -0.210 0.034 -2.928 -0.026 0.009 -0.013 0.5 0.6 10.7 0.1
H16 -1.597 0.008 -1.918 0.018 -0.026 -0.004 -25.2 -0.6 2.2 0.2
H17 -0.300 2.334 -2.083 0.004 -0.015 0.004 -0.2 5.0 1.9 0.0
H18 0.618 2.772 0.144 0.034 -0.001 0.040 -12.1 -27.5 -8.7 0.4
H19 1.543 0.512 1.066 -0.009 -0.023 0.021 11.2 4.1 -3.2 0.1
H20 -1.351 1.670 2.051 -0.025 0.011 -0.013 8.8 -2.3 2.6 0.1

Sum of the work: 6.7 kcal/mol. Energy above the relaxed shape: 6.7 kcal/mol

NC[C@@](N)(O)Cc1ccc([N+](=O)[O-])cc1

atom x y z dx dy dz Fx Fy Fz work
N1 1.480 -0.560 3.825 0.000 0.000 0.000 0.9 0.4 0.1 0.0
C2 0.272 -0.032 3.187 0.000 0.000 0.000 -0.8 0.6 0.1 0.0
C3 0.404 -0.185 1.674 0.000 0.000 0.000 -1.0 0.6 2.7 0.0
N4 1.488 0.658 1.218 0.000 0.000 0.000 -9.2 7.1 99.4 0.0
O5 0.605 -1.562 1.381 0.000 0.000 0.000 0.5 -0.1 -0.5 0.0
C6 -0.897 0.229 0.989 0.000 0.000 0.000 0.1 0.5 0.2 0.0
C7 -0.816 0.198 -0.511 0.000 0.000 0.000 -0.2 -0.1 0.3 0.0
C8 -0.629 1.377 -1.233 0.000 0.000 0.000 0.3 -0.2 -0.2 0.0
C9 -0.531 1.361 -2.619 0.000 0.000 0.000 0.0 1.1 0.5 0.0
C10 -0.625 0.144 -3.270 0.000 0.000 0.000 -0.2 -0.8 -0.1 0.0
N11 -0.529 0.115 -4.734 0.000 0.000 0.000 0.0 0.1 -0.3 0.0
O12 -0.366 1.179 -5.313 0.000 0.000 0.000 0.1 0.1 -0.2 0.0
O13 -0.618 -0.971 -5.288 0.000 0.000 0.000 0.0 -0.1 0.1 0.0
C14 -0.809 -1.049 -2.587 0.000 0.000 0.000 -0.1 -0.2 0.3 0.0
C15 -0.903 -1.013 -1.204 0.000 0.000 0.000 0.2 0.0 -0.2 0.0
H16 2.167 0.170 3.955 0.000 0.000 0.000 -0.6 -0.5 0.0 0.0
H17 1.275 -0.932 4.740 0.000 0.000 0.000 -0.1 0.0 -0.1 0.0
H18 -0.580 -0.629 3.510 0.000 0.000 0.000 0.1 -0.1 0.0 0.0
H19 0.078 1.015 3.429 0.000 0.000 0.000 0.1 -0.6 -0.2 0.0
H20 1.588 0.561 0.296 -0.008 0.010 0.080 10.3 -8.5 -103.5 4.2
H21 2.354 0.335 1.632 0.000 0.000 0.000 -0.6 0.9 2.0 0.0
H22 1.255 -1.863 2.029 0.000 0.000 0.000 0.0 0.0 0.1 0.0
H23 -1.678 -0.450 1.333 0.000 0.000 0.000 0.2 0.0 -0.1 0.0
H24 -1.148 1.237 1.321 0.000 0.000 0.000 0.2 -0.4 -0.2 0.0
H25 -0.555 2.317 -0.703 0.000 0.000 0.000 -0.1 0.1 -0.1 0.0
H26 -0.390 2.265 -3.190 0.000 0.000 0.000 0.0 -0.1 0.1 0.0
H27 -0.874 -1.974 -3.136 0.000 0.000 0.000 0.0 0.0 0.0 0.0
H28 -1.029 -1.931 -0.648 0.000 0.000 0.000 -0.1 0.1 -0.1 0.0

Sum of the work: 4.2 kcal/mol. Energy above the relaxed shape: 3.8 kcal/mol